# Heats of reaction (calculated, isolated molecules, 298.15 K, from a machine-learned potential, ±4 kJ/mol)

reaction: type, ΔH (kJ/mol)
O=[N+]([O-])c1ccc2ccc3c(c2c1)CNCC3 + O[N+](=O)[O-] = O=[N+]([O-])c1cc2ccc3c(c2cc1[N+](=O)[O-])CNCC3 + O: nitration of the aromatic ring with nitric acid, -84
O=[N+]([O-])c1ccc2ccc3c(c2c1)CNCC3 + 3 [H][H] = Nc1ccc2ccc3c(c2c1)CNCC3 + 2 O: reduction of the nitro group with hydrogen, -455
O=[N+]([O-])c1ccc2ccnnc2n1 + O[N+](=O)[O-] = O=[N+]([O-])c1ccc2c([N+](=O)[O-])cnnc2n1 + O: nitration of the aromatic ring with nitric acid, -91
O=[N+]([O-])c1ccc2ccnnc2n1 + ClCl = O=[N+]([O-])c1ccc2cc(Cl)nnc2n1 + Cl: chlorination of the aromatic ring, -117
O=[N+]([O-])c1cccc(NO)c1 + ClCl = O=[N+]([O-])c1ccc(Cl)c(NO)c1 + Cl: chlorination of the aromatic ring, -122
O=[N+]([O-])c1cccc(NO)c1 + O[N+](=O)[O-] = O=[N+]([O-])c1cc(NO)cc([N+](=O)[O-])c1 + O: nitration of the aromatic ring with nitric acid, -116